**Proton affinities, calculated (gas phase, 298.15 K, from a machine-learned potential, ±1.8 kJ/mol)**

OOCC=CCF

{"ion_formed": "O[OH+]CC=CCF", "atom": "O", "proton_affinity_kj_per_mol": 786.6}
{"ion_formed": "[OH2+]OCC=CCF", "atom": "O", "proton_affinity_kj_per_mol": 772.7}

OOCC=CCl

{"ion_formed": "O[OH+]CC=CCl", "atom": "O", "proton_affinity_kj_per_mol": 760.3}
{"ion_formed": "[OH2+]OCC=CCl", "atom": "O", "proton_affinity_kj_per_mol": 745.1}

OOCC=CF

{"ion_formed": "O[OH+]CC=CF", "atom": "O", "proton_affinity_kj_per_mol": 750.7}
{"ion_formed": "[OH2+]OCC=CF", "atom": "O", "proton_affinity_kj_per_mol": 742.1}

OOCC=Cc1ccc(Cl)cc1

{"ion_formed": "O[OH+]CC=Cc1ccc(Cl)cc1", "atom": "O", "proton_affinity_kj_per_mol": 778.4}